Computed conformers (gas phase, atoms numbered as in the SMILES, hydrogens last, ±0.4 kJ/mol)

**C[N@@]1[C@H]2CCCCC[C@H]21**

{"conformer": "1", "shape": "differs in other angles", "relative_energy_kj_per_mol": 0.0}
{"conformer": "2", "shape": "differs in other angles", "relative_energy_kj_per_mol": 14.1}
{"conformer": "3", "shape": "differs in other angles", "relative_energy_kj_per_mol": 16.0}

**CN1[C@H]2COCC[C@@H]2C[C@@H]1[N+](=O)[O-]**

{"conformer": "1", "shape": "C9-C10-N11-O12 129°; N2 on C3 equatorial; C9 on C8 equatorial", "relative_energy_kj_per_mol": 0.0}
{"conformer": "2", "shape": "C9-C10-N11-O12 -52°", "relative_energy_kj_per_mol": 18.9}

**CN1C[C@H](C(=O)O)C[C@H]2CNCNC[C@H]21**

{"conformer": "1", "shape": "C3-C4-C5-O6 -11°; C4-C5-O7-H22 179°; C1 on N2 equatorial; C5 on C4 equatorial; C10 on C9 axial; C14 on C15 equatorial", "relative_energy_kj_per_mol": 0.0}
{"conformer": "2", "shape": "C3-C4-C5-O6 -110°; C4-C5-O7-H22 -179°; C1 on N2 equatorial; C5 on C4 equatorial; C10 on C9 axial; C14 on C15 equatorial", "relative_energy_kj_per_mol": 0.8}
{"conformer": "3", "shape": "C3-C4-C5-O6 -113°; C4-C5-O7-H22 -178°", "relative_energy_kj_per_mol": 16.3}
{"conformer": "4", "shape": "C3-C4-C5-O6 -116°; C4-C5-O7-H22 -178°", "relative_energy_kj_per_mol": 16.4}
{"conformer": "5", "shape": "C3-C4-C5-O6 -31°; C4-C5-O7-H22 177°", "relative_energy_kj_per_mol": 18.6}

**CN1C[C@H](C(=O)O)C[C@H]2CNCNC[C@@H]21**

{"conformer": "1", "shape": "C3-C4-C5-O6 153°; C4-C5-O7-H22 -2°; C1 on N2 equatorial; C5 on C4 axial; C10 on C9 equatorial; C14 on C15 equatorial; hydrogen bond O7-H···N2 1.77 Å", "relative_energy_kj_per_mol": 0.0}
{"conformer": "2", "shape": "C3-C4-C5-O6 -132°; C4-C5-O7-H22 179°; C1 on N2 equatorial; C5 on C4 axial; C10 on C9 equatorial; C14 on C15 equatorial", "relative_energy_kj_per_mol": 9.6}
{"conformer": "3", "shape": "C3-C4-C5-O6 -95°; C4-C5-O7-H22 -176°", "relative_energy_kj_per_mol": 12.8}
{"conformer": "4", "shape": "C3-C4-C5-O6 41°; C4-C5-O7-H22 -178°; C1 on N2 equatorial; C5 on C4 axial; C10 on C9 equatorial; C14 on C15 equatorial", "relative_energy_kj_per_mol": 13.3}
{"conformer": "5", "shape": "C3-C4-C5-O6 -9°; C4-C5-O7-H22 178°", "relative_energy_kj_per_mol": 15.9}

**CN1C[C@H](C(=O)O)C[C@@H]2CNCNC[C@H]21**

{"conformer": "1", "shape": "C3-C4-C5-O6 -8°; C4-C5-O7-H22 179°; C1 on N2 equatorial; C5 on C4 equatorial; C10 on C9 equatorial; C14 on C15 equatorial", "relative_energy_kj_per_mol": 0.0}
{"conformer": "2", "shape": "C3-C4-C5-O6 -107°; C4-C5-O7-H22 -179°; C1 on N2 equatorial; C5 on C4 equatorial; C10 on C9 equatorial; C14 on C15 equatorial", "relative_energy_kj_per_mol": 0.1}
{"conformer": "3", "shape": "C3-C4-C5-O6 -117°; C4-C5-O7-H22 -180°; C1 on N2 equatorial; C5 on C4 equatorial; C10 on C9 equatorial; C14 on C15 equatorial", "relative_energy_kj_per_mol": 0.9}
{"conformer": "4", "shape": "C3-C4-C5-O6 109°; C4-C5-O7-H22 179°; C1 on N2 equatorial; C5 on C4 equatorial; C10 on C9 equatorial; C14 on C15 equatorial", "relative_energy_kj_per_mol": 4.0}
{"conformer": "5", "shape": "C3-C4-C5-O6 -112°; C4-C5-O7-H22 -179°; C1 on N2 equatorial; C5 on C4 equatorial; C10 on C9 equatorial; C14 on C15 equatorial", "relative_energy_kj_per_mol": 4.5}

**CN1C[C@H](C(=O)O)C[C@@H]2CNCNC[C@@H]21**

{"conformer": "1", "shape": "C3-C4-C5-O6 -104°; C4-C5-O7-H22 -177°; C1 on N2 axial; C5 on C4 equatorial; C10 on C9 equatorial; C14 on C15 axial", "relative_energy_kj_per_mol": 0.0}
{"conformer": "2", "shape": "C3-C4-C5-O6 135°; C4-C5-O7-H22 3°; hydrogen bond O7-H···N2 1.87 Å", "relative_energy_kj_per_mol": 1.3}
{"conformer": "3", "shape": "C3-C4-C5-O6 102°; C4-C5-O7-H22 177°; C1 on N2 axial; C5 on C4 equatorial; C10 on C9 equatorial; C14 on C15 axial", "relative_energy_kj_per_mol": 3.5}
{"conformer": "4", "shape": "C3-C4-C5-O6 136°; C4-C5-O7-H22 4°; hydrogen bond O7-H···N2 1.85 Å", "relative_energy_kj_per_mol": 7.6}